## Calculated proton affinities (isolated molecules, 298.15 K, ±0.5 kcal/mol)

### CC(F)CC(=O)O

{"ion_formed": "CC(F)CC(O)=[OH+]", "atom": "O", "proton_affinity_kcal_per_mol": 195.1}
{"ion_formed": "CC(F)CC(=O)[OH2+]", "atom": "O", "proton_affinity_kcal_per_mol": 176.7}

### N#CC1CCCSCSC1(S)C#Cc1cccnc1

{"ion_formed": "N#CC1CCCSCSC1(S)C#Cc1ccc[nH+]c1", "atom": "N", "proton_affinity_kcal_per_mol": 225.6}
{"ion_formed": "N#CC1CCC[SH+]CSC1(S)C#Cc1cccnc1", "atom": "S", "proton_affinity_kcal_per_mol": 202.6}
{"ion_formed": "[NH+]#CC1CCCSCSC1(S)C#Cc1cccnc1", "atom": "N", "proton_affinity_kcal_per_mol": 198.6}
{"ion_formed": "N#CC1CCCSC[SH+]C1(S)C#Cc1cccnc1", "atom": "S", "proton_affinity_kcal_per_mol": 195.5}
{"ion_formed": "N#CC1CCCSCSC1([SH2+])C#Cc1cccnc1", "atom": "S", "proton_affinity_kcal_per_mol": 191.2}

### CC(=O)NCC(C)Cc1ccccc1

{"ion_formed": "CC(=[OH+])NCC(C)Cc1ccccc1", "atom": "O", "proton_affinity_kcal_per_mol": 222.2}

### CP(C)CBr

{"ion_formed": "C[PH+](C)CBr", "atom": "P", "proton_affinity_kcal_per_mol": 220.3}

### NCc1cccc(CCc2ccccc2)c1

{"ion_formed": "[NH3+]Cc1cccc(CCc2ccccc2)c1", "atom": "N", "proton_affinity_kcal_per_mol": 229.9}

### CSC(C)=NO

{"ion_formed": "CSC(C)=[NH+]O", "atom": "N", "proton_affinity_kcal_per_mol": 212.5}
{"ion_formed": "C[SH+]C(C)=NO", "atom": "S", "proton_affinity_kcal_per_mol": 193.0}

### N#Cc1nc2ccc(Cl)cc2[nH]1

{"ion_formed": "N#Cc1[nH]c2cc(Cl)ccc2[nH+]1", "atom": "N", "proton_affinity_kcal_per_mol": 210.7}
{"ion_formed": "[NH+]#Cc1nc2ccc(Cl)cc2[nH]1", "atom": "N", "proton_affinity_kcal_per_mol": 186.4}

### OCc1cccc2cc(S)[nH]c12

{"ion_formed": "OCc1cccc2cc([SH2+])[nH]c12", "atom": "S", "proton_affinity_kcal_per_mol": 187.6}